Conformers, calculated (isolated molecules, atoms numbered as in the SMILES, hydrogens last, ±0.1 kcal/mol)

**OCC[C@@H]1C[C@H]2CCCCC[C@H]2[C@@H](Br)C1**

conformer: shape, ΔE (kcal/mol)
- 1: H16-O1-C2-C3 -67°; O1-C2-C3-C4 59°; C2-C3-C4-C5 -176°; C3 on C4 equatorial; C7 on C6 axial; C11 on C12 equatorial; Br14 on C13 axial, 0.00
- 2: H16-O1-C2-C3 177°; O1-C2-C3-C4 81°; C2-C3-C4-C5 -62°; C3 on C4 axial; C7 on C6 equatorial; C11 on C12 axial; Br14 on C13 equatorial, 0.02
- 3: H16-O1-C2-C3 -179°; O1-C2-C3-C4 -176°; C2-C3-C4-C5 -67°; C3 on C4 equatorial; C7 on C6 axial; C11 on C12 equatorial; Br14 on C13 axial, 0.89
- 4: H16-O1-C2-C3 177°; O1-C2-C3-C4 79°; C2-C3-C4-C5 -65°; C3 on C4 equatorial; C7 on C6 axial; C11 on C12 equatorial; Br14 on C13 axial, 1.38
- 5: H16-O1-C2-C3 175°; O1-C2-C3-C4 62°; C2-C3-C4-C5 47°; C3 on C4 equatorial; C7 on C6 axial; C11 on C12 equatorial; Br14 on C13 axial, 1.54

**OCC[C@@H]1C[C@H]2CCCCC[C@H]2[C@H](Br)C1**

- 1: H16-O1-C2-C3 68°; O1-C2-C3-C4 -60°; C2-C3-C4-C5 -61°; C3 on C4 equatorial; C7 on C6 axial; C11 on C12 equatorial; Br14 on C13 equatorial, 0.00
- 2: H16-O1-C2-C3 -61°; O1-C2-C3-C4 -173°; C2-C3-C4-C5 -65°; C3 on C4 equatorial; C7 on C6 axial; C11 on C12 equatorial; Br14 on C13 equatorial, 0.36
- 3: H16-O1-C2-C3 176°; O1-C2-C3-C4 62°; C2-C3-C4-C5 46°; C3 on C4 equatorial; C7 on C6 axial; C11 on C12 equatorial; Br14 on C13 equatorial, 1.18
- 4: H16-O1-C2-C3 -61°; O1-C2-C3-C4 -178°; C2-C3-C4-C5 61°; C3 on C4 equatorial; C7 on C6 axial; C11 on C12 equatorial; Br14 on C13 equatorial, 1.21
- 5: H16-O1-C2-C3 -72°; O1-C2-C3-C4 61°; C2-C3-C4-C5 -176°; C3 on C4 equatorial; C7 on C6 axial; C11 on C12 equatorial; Br14 on C13 equatorial, 1.32

**COC(=O)[C@@H](N)COC(F)(F)F**

- 1: C1-O2-C3-O4 -3°; O2-C3-C5-N6 133°; C3-C5-N6-H17 41°; C3-C5-C7-O8 56°; C5-C7-O8-C9 179°, 0.00
- 2: C1-O2-C3-O4 0°; O2-C3-C5-N6 155°; C3-C5-N6-H17 164°; C3-C5-C7-O8 179°; C5-C7-O8-C9 174°, 0.15
- 3: C1-O2-C3-O4 1°; O2-C3-C5-N6 -157°; C3-C5-N6-H17 -162°; C3-C5-C7-O8 180°; C5-C7-O8-C9 -104°, 0.62
- 4: C1-O2-C3-O4 0°; O2-C3-C5-N6 155°; C3-C5-N6-H17 43°; C3-C5-C7-O8 -177°; C5-C7-O8-C9 -102°, 0.83
- 5: C1-O2-C3-O4 -2°; O2-C3-C5-N6 -41°; C3-C5-N6-H17 58°; C3-C5-C7-O8 174°; C5-C7-O8-C9 167°, 1.30